## Computed bond lengths and angles of CS(=O)(=O)OCC=O (gas phase, atoms numbered as in the SMILES, hydrogens last)

bond	length (Å)
C1-S2	1.753
S2=O3	1.427
S2=O4	1.419
S2-O5	1.599
O5-C6	1.420
C6-C7	1.505
C7=O8	1.203
C1-H9	1.087
C1-H10	1.084
C1-H11	1.085
C6-H12	1.090
C6-H13	1.090
C7-H14	1.104

angle	value (degrees)
C1-S2-O3	110.0
C1-S2-O4	108.7
C1-S2-O5	101.4
O3-S2-O4	120.8
O3-S2-O5	107.8
O4-S2-O5	106.4
S2-O5-C6	118.3
O5-C6-C7	113.5
C6-C7-O8	124.6